Computed conformers of CCCC[C@@H](C)C(=O)OC (gas phase, atoms numbered as in the SMILES, hydrogens last, machine-learned potential, ±0.1 kcal/mol)

| conformer | shape | relative energy (kcal/mol) |
| --- | --- | --- |
| 1 | C1-C2-C3-C4 180°; C2-C3-C4-C5 -179°; C3-C4-C5-C6 175°; C4-C5-C7-O8 -39°; C5-C7-O9-C10 176° | 0.00 |
| 2 | C1-C2-C3-C4 -174°; C2-C3-C4-C5 -63°; C3-C4-C5-C6 -179°; C4-C5-C7-O8 -68°; C5-C7-O9-C10 -178° | 0.32 |
| 3 | C1-C2-C3-C4 179°; C2-C3-C4-C5 -180°; C3-C4-C5-C6 179°; C4-C5-C7-O8 123°; C5-C7-O9-C10 -180° | 0.54 |
| 4 | C1-C2-C3-C4 -65°; C2-C3-C4-C5 -176°; C3-C4-C5-C6 175°; C4-C5-C7-O8 -39°; C5-C7-O9-C10 176° | 0.57 |
| 5 | C1-C2-C3-C4 -58°; C2-C3-C4-C5 -58°; C3-C4-C5-C6 -179°; C4-C5-C7-O8 -59°; C5-C7-O9-C10 180° | 0.69 |